# Conformers of CC(C)(C)c1cscc1C=O, computed (isolated molecules, atoms numbered as in the SMILES, hydrogens last, ±0.4 kJ/mol)

conformer,shape,relative energy (kJ/mol)
1,C1-C2-C5-C6 -119°; C8-C9-C10-O11 179°,0.0
2,C1-C2-C5-C6 -119°; C8-C9-C10-O11 0°,5.4
3,C1-C2-C5-C6 -59°; C8-C9-C10-O11 0°,21.0